Enthalpies of isomers (calculated, isolated molecules, 298.15 K)

**C10H10N2O (±0.01 eV)**

{"isomer": "N#CC/C(O)=C/c1ccc(N)cc1", "enthalpy_above_the_lowest_of_these_ev": 0.000}
{"isomer": "N#CC/C(O)=C\\c1ccc(N)cc1", "enthalpy_above_the_lowest_of_these_ev": 0.106}

**C5H7N3O3S (±0.02 eV)**

{"isomer": "CO[C@@H](Oc1nncs1)C(N)=O", "enthalpy_above_the_lowest_of_these_ev": 0.000}
{"isomer": "COc1cnc(S(N)(=O)=O)nc1", "enthalpy_above_the_lowest_of_these_ev": 0.078}
{"isomer": "CS(=O)(=O)COc1cncnn1", "enthalpy_above_the_lowest_of_these_ev": 1.023}
{"isomer": "Nc1nnc(S(=O)(=O)C2CC2)o1", "enthalpy_above_the_lowest_of_these_ev": 1.246}

**C9H15BBrF3O4S (±0.013 eV)**

{"isomer": "OCCOB(O)[C@@]1(S)C[C@H](Br)C[C@@H](OC(F)(F)F)C1", "enthalpy_above_the_lowest_of_these_ev": 0.000}
{"isomer": "OCCOB(O)[C@@]1(S)C[C@H](Br)C[C@H](OC(F)(F)F)C1", "enthalpy_above_the_lowest_of_these_ev": 0.021}
{"isomer": "OCCOB(O)[C@@]1(S)C[C@@H](Br)C[C@@H](OC(F)(F)F)C1", "enthalpy_above_the_lowest_of_these_ev": 0.161}
{"isomer": "OCCOB(O)[C@@]1(S)C[C@@H](Br)C[C@H](OC(F)(F)F)C1", "enthalpy_above_the_lowest_of_these_ev": 0.169}

**C13H21N5O4 (±0.014 eV)**

{"isomer": "COC[C@@H](C)[C@](C(N)=O)(C(=O)Nc1nccnn1)C(C)(C)O", "enthalpy_above_the_lowest_of_these_ev": 0.000}
{"isomer": "COC[C@@H](C)[C@@](C(N)=O)(C(=O)Nc1nccnn1)C(C)(C)O", "enthalpy_above_the_lowest_of_these_ev": 0.143}

**C11H12O2S (±0.03 eV)**

{"isomer": "CSc1cccc(/C=C/CC(=O)O)c1", "enthalpy_above_the_lowest_of_these_ev": 0.000}
{"isomer": "CC(=O)OC/C=C/c1cccc(S)c1", "enthalpy_above_the_lowest_of_these_ev": 0.287}
{"isomer": "CSc1cccc(/C=C\\OC(C)=O)c1", "enthalpy_above_the_lowest_of_these_ev": 0.323}
{"isomer": "COC(=O)/C=C/c1cccc(SC)c1", "enthalpy_above_the_lowest_of_these_ev": 0.360}
{"isomer": "COC(=O)c1cccc(/C=C/SC)c1", "enthalpy_above_the_lowest_of_these_ev": 0.361}
{"isomer": "CC(=O)c1cccc(/C=C/[S@@](C)=O)c1", "enthalpy_above_the_lowest_of_these_ev": 1.234}
{"isomer": "C#Cc1cccc(CCS(C)(=O)=O)c1", "enthalpy_above_the_lowest_of_these_ev": 1.891}
{"isomer": "C[S@@](=O)/C=C/c1cccc([C@@H]2CO2)c1", "enthalpy_above_the_lowest_of_these_ev": 2.529}

**C8H12BrF3N2OSi (±0.011 eV)**

{"isomer": "C[C@@H](Br)[Si@@](C)(CF)C(F)(F)c1[nH]cnc1O", "enthalpy_above_the_lowest_of_these_ev": 0.000}
{"isomer": "C[C@@H](Br)[Si@](C)(CF)C(F)(F)c1[nH]cnc1O", "enthalpy_above_the_lowest_of_these_ev": 0.000}

**C6H15BN2O5S (±0.011 eV)**

{"isomer": "C[C@@H](O)[C@]1(B(O)O)C[C@H](S(N)(=O)=O)CN1", "enthalpy_above_the_lowest_of_these_ev": 0.000}
{"isomer": "C[C@@H](O)[C@]1(B(O)O)C[C@@H](S(N)(=O)=O)CN1", "enthalpy_above_the_lowest_of_these_ev": 0.051}
{"isomer": "C[C@@H](O)[C@@]1(B(O)O)C[C@H](S(N)(=O)=O)CN1", "enthalpy_above_the_lowest_of_these_ev": 0.055}
{"isomer": "C[C@@H](O)[C@@]1(B(O)O)C[C@@H](S(N)(=O)=O)CN1", "enthalpy_above_the_lowest_of_these_ev": 0.112}

**C11H10BF3O2 (±0.012 eV)**

{"isomer": "OB(O)/C=C/C=C/c1ccc(C(F)(F)F)cc1", "enthalpy_above_the_lowest_of_these_ev": 0.000}
{"isomer": "OB(O)/C=C\\C=C\\c1ccc(C(F)(F)F)cc1", "enthalpy_above_the_lowest_of_these_ev": 0.041}
{"isomer": "OB(O)/C=C/C=C\\c1ccc(C(F)(F)F)cc1", "enthalpy_above_the_lowest_of_these_ev": 0.112}
{"isomer": "OB(O)/C=C\\C=C/c1ccc(C(F)(F)F)cc1", "enthalpy_above_the_lowest_of_these_ev": 0.181}